Bond strengths of CC(C)(C)CNCC(C)(C)C (computed, gas phase, 298.15 K, from a machine-learned potential, ±0.02 eV)

bond: radicals formed; bond dissociation enthalpy (eV)
C-C: C[C](C)C + [CH2]NCC(C)(C)C; 3.441
C-N: [CH2]C(C)(C)C + CC(C)(C)C[NH]; 3.570
C-C: [CH3] + C[C](C)CNCC(C)(C)C; 3.783
N-H: CC(C)(C)C[N]CC(C)(C)C + [H]; 3.985
C-H: CC(C)(C)[CH]NCC(C)(C)C + [H]; 4.000
C-H: [CH2]C(C)(C)CNCC(C)(C)C + [H]; 4.444